Geometry and vibrations of N#C[C@H]1CC[C@@]2(/C=N/O)[C@@H](COc3ccccc3)CCS[C@H]12, C17H20N2O2S (calculated, isolated molecules, Å, at the energy minimum)

Harmonic vibrations (cm^-1): 22, 30, 38, 41, 73, 84, 100, 110, 144, 160, 178, 204, 224, 234, 246, 272, 283, 319, 335, 365, 374, 414, 419, 432, 464, 471, 511, 515, 536, 542, 583, 603, 622, 635, 675, 702, 704, 763, 765, 820, 829, 835, 845, 877, 892, 899, 940, 957, 971, 977, 978, 984, 998, 1002, 1013, 1014, 1045, 1061, 1077, 1091, 1095, 1104, 1107, 1120, 1139, 1171, 1174, 1194, 1204, 1211, 1230, 1238, 1270, 1278, 1284, 1288, 1301, 1315, 1328, 1330, 1336, 1346, 1350, 1359, 1375, 1382, 1390, 1434, 1443, 1475, 1490, 1491, 1493, 1509, 1524, 1538, 1638, 1653, 1690, 2292, 3012, 3039, 3040, 3050, 3060, 3062, 3068, 3079, 3087, 3106, 3114, 3130, 3134, 3144, 3185, 3192, 3204, 3212, 3220, 3840
Zero-point energy: 908.4 kJ/mol
Entropy at 298.15 K (vibrations below 60 cm^-1 counted as 60): 614.7 J/(mol K)
Rotational constants (GHz): 0.421, 0.140, 0.129

42
N#C[C@H]1CC[C@@]2(/C=N/O)[C@@H](COc3ccccc3)CCS[C@H]12 C17H20N2O2S
H -2.4170 1.9598 0.1279
C -2.0220 2.8996 0.4810
H -3.1101 5.9749 1.4344
H 2.1444 0.9733 1.3264
C 0.0058 -2.2476 0.3546
H -0.2607 -3.5995 -2.5678
O 3.5028 -2.8946 -2.5410
C -1.0519 5.3461 1.3916
H 0.3508 -0.3175 2.4893
C 0.7096 -1.4212 -0.7409
H -3.9587 3.7968 0.6259
C -0.7831 -3.0081 -1.8205
H -0.6682 6.2929 1.7441
H -1.1824 -0.8922 -1.6359
H -0.9010 -1.7134 0.6489
C -0.1703 4.3150 1.1160
H 3.5975 -2.9388 -3.4951
C 1.9877 -2.1128 -1.1518
C -0.6552 3.0879 0.6607
C -0.1598 0.8811 -0.0582
H -0.6817 1.0257 -1.0060
N 2.2643 -2.2584 -2.3857
S 0.9765 -2.5397 1.8402
C -2.4241 5.1693 1.2180
H -1.8509 -3.1063 -1.9997
N -2.3906 -4.7743 0.7684
C 1.2885 -0.7862 2.1871
H -0.8648 0.4442 0.6559
H 1.9500 -0.7755 3.0517
H 0.8959 4.4355 1.2435
H 0.0657 -1.2492 -2.8323
H 0.4424 -4.1948 -0.4514
C -1.5039 -4.2299 0.2630
H 2.8882 -0.5206 0.7884
C 1.9319 -0.0500 1.0190
C -0.4123 -3.5180 -0.3954
C -0.3334 -1.5350 -1.8625
H 2.6706 -2.4769 -0.3891
H 1.6674 0.4734 -1.0379
O 0.2907 2.1344 0.4243
C -2.8976 3.9485 0.7644
C 1.0693 0.0020 -0.2534